## Computed conformers of F[C@H]1CCC[C@@H](F)N1 (isolated molecules, atoms numbered as in the SMILES, hydrogens last, from a machine-learned potential, ±0.4 kJ/mol)

| conformer | shape | relative energy (kJ/mol) |
| --- | --- | --- |
| 1 | F1 on C2 axial; F7 on C6 axial | 0.00 |
| 2 | F1 on C2 equatorial; F7 on C6 equatorial | 28.76 |